**Calculated bonds broken and formed (gas phase, 298.15 K, bond dissociation enthalpies in kJ/mol, ±2 kJ/mol)**

O=C(O)C1CCCCC1Cl + S -> O=C(O)S + ClC1CCCCC1: ΔH 18 kJ/mol
  broken: C-C in O=C(O)C1CCCCC1Cl 377, S-H in S 380
  formed: C-S in O=C(O)S 327, C-H in ClC1CCCCC1 412

O=C(O)C1CCCCC1F + C -> CF + O=C(O)C1CCCCC1: ΔH 42 kJ/mol
  broken: F-C in O=C(O)C1CCCCC1F 482, C-H in C 438
  formed: F-C in CF 461, C-H in O=C(O)C1CCCCC1 417